**Conformers (calculated, isolated molecules, atoms numbered as in the SMILES, hydrogens last, ±0.1 kcal/mol)**

C(=N/c1n[nH]cc1O[C@@H]1CCNC1)/[C@@H]1CCCSOC1

| conformer | shape | ΔE (kcal/mol) |
| --- | --- | --- |
| 1 | C1-N2-C3-N4 -59°; C6-C7-O8-C9 -126°; C7-O8-C9-C10 -176°; N2-C1-C14-C15 -52° | 0.00 |
| 2 | C1-N2-C3-N4 -44°; C6-C7-O8-C9 -4°; C7-O8-C9-C10 -73°; N2-C1-C14-C15 -136° | 0.44 |
| 3 | C1-N2-C3-N4 47°; C6-C7-O8-C9 123°; C7-O8-C9-C10 -74°; N2-C1-C14-C15 -101° | 0.55 |
| 4 | C1-N2-C3-N4 68°; C6-C7-O8-C9 10°; C7-O8-C9-C10 -174°; N2-C1-C14-C15 -150° | 1.95 |
| 5 | C1-N2-C3-N4 -46°; C6-C7-O8-C9 1°; C7-O8-C9-C10 -77°; N2-C1-C14-C15 -136° | 1.98 |

C(=N/c1n[nH]cc1O[C@@H]1CCNC1)/[C@H]1CCCSOC1

| conformer | shape | ΔE (kcal/mol) |
| --- | --- | --- |
| 1 | C1-N2-C3-N4 -131°; C6-C7-O8-C9 0°; C7-O8-C9-C10 -171°; N2-C1-C14-C15 118°; hydrogen bond N12-H···O19 2.14 Å | 0.00 |
| 2 | C1-N2-C3-N4 56°; C6-C7-O8-C9 -152°; C7-O8-C9-C10 173°; N2-C1-C14-C15 133° | 0.30 |
| 3 | C1-N2-C3-N4 -50°; C6-C7-O8-C9 156°; C7-O8-C9-C10 -62°; N2-C1-C14-C15 100° | 0.78 |
| 4 | C1-N2-C3-N4 47°; C6-C7-O8-C9 143°; C7-O8-C9-C10 -58°; N2-C1-C14-C15 137° | 1.52 |
| 5 | C1-N2-C3-N4 -50°; C6-C7-O8-C9 -107°; C7-O8-C9-C10 37°; N2-C1-C14-C15 103°; hydrogen bond N12-H···N2 2.28 Å | 3.02 |

C(=N\c1nc[nH]n1)/[C@@H]1CCSC1

| conformer | shape | ΔE (kcal/mol) |
| --- | --- | --- |
| 1 | C1-N2-C3-N4 3°; N2-C1-C8-C9 -121° | 0.00 |
| 2 | C1-N2-C3-N4 -1°; N2-C1-C8-C9 1° | 0.32 |
| 3 | C1-N2-C3-N4 5°; N2-C1-C8-C9 129° | 0.49 |
| 4 | C1-N2-C3-N4 -11°; N2-C1-C8-C9 -116° | 0.73 |

C(=N\c1nc[nH]n1)/c1cccnc1

| conformer | shape | ΔE (kcal/mol) |
| --- | --- | --- |
| 1 | C1-N2-C3-N4 1°; N2-C1-C8-C9 0° | 0.00 |
| 2 | C1-N2-C3-N4 1°; N2-C1-C8-C9 -180° | 0.87 |
| 3 | C1-N2-C3-N4 -153°; N2-C1-C8-C9 0° | 1.75 |
| 4 | C1-N2-C3-N4 -153°; N2-C1-C8-C9 179° | 2.69 |

C(=N/c1ncc2ccccc2n1)/c1nnon1

| conformer | shape | ΔE (kcal/mol) |
| --- | --- | --- |
| 1 | C1-N2-C3-N4 -107°; N2-C1-C13-N14 13° | 0.00 |
| 2 | C1-N2-C3-N4 94°; N2-C1-C13-N14 177° | 0.58 |

C(=N\c1ncc2ccccc2n1)/c1nnon1

| conformer | shape | ΔE (kcal/mol) |
| --- | --- | --- |
| 1 | C1-N2-C3-N4 -144°; N2-C1-C13-N14 0° | 0.00 |
| 2 | C1-N2-C3-N4 23°; N2-C1-C13-N14 2° | 0.07 |
| 3 | C1-N2-C3-N4 145°; N2-C1-C13-N14 -180° | 0.97 |
| 4 | C1-N2-C3-N4 21°; N2-C1-C13-N14 -178° | 1.03 |